Conformers of CS(=O)(=O)c1cc(/C=C/[C@H]2CCc3scnc3C2)c2ocnc2c1, calculated (isolated molecules, atoms numbered as in the SMILES, hydrogens last, ±0.4 kJ/mol):

conformer,shape,relative energy (kJ/mol)
1,C1-S2-C5-C6 90°; C6-C7-C8-C9 -177°; C8-C9-C10-C11 123°,0.0
2,C1-S2-C5-C6 -88°; C6-C7-C8-C9 -179°; C8-C9-C10-C11 123°,0.5
3,C1-S2-C5-C6 -87°; C6-C7-C8-C9 -176°; C8-C9-C10-C11 -118°,0.5
4,C1-S2-C5-C6 -92°; C6-C7-C8-C9 177°; C8-C9-C10-C11 -6°,2.6
5,C1-S2-C5-C6 -89°; C6-C7-C8-C9 -19°; C8-C9-C10-C11 120°,2.8